# Calculated reaction thermochemistry (isolated molecules, 298.15 K, ±2 to 4 kJ/mol)

reaction                                                                                     reaction enthalpy (kJ/mol)  ΔG (kJ/mol)
Cc1ccc2c(C(C)(C)C)c[nH]c2c1 + C = CC + Cc1ccc2c(C(C)C)c[nH]c2c1                              21                          14
Cc1ccc2c(C(C)(C)C)c[nH]c2c1 + O[N+](=O)[O-] = Cc1ccc2c(C(C)(C)C)c([N+](=O)[O-])[nH]c2c1 + O  -105                        -96
Cc1ccc2c(C(C)(C)C)c[nH]c2c1 + ClCl = Cc1ccc2c(C(C)(C)C)c[nH]c2c1Cl + Cl                      -131                        -127
Cc1ccc2c(C(C)(C)C)c[nH]c2c1 + ClCl = CC(C)(C)c1c[nH]c2cc(CCl)ccc12 + Cl                      -117                        -112
CNC1(CO)CCCN1 = CNC1(C=O)CCCN1 + [H][H]                                                      79                          41
CNC1(CO)CCCN1 + ClCl = CNC1(CO)NCCC1Cl + Cl                                                  -124                        -121
CNC1(CO)CCCN1 + ClCl = OCC1(NCCl)CCCN1 + Cl                                                  -140                        -139
CNC1(CO)CCCN1 + C = CNC1(C)CCCN1 + CO                                                        36                          27
CNC(=O)C(CC=O)OC + O = CNC(=O)C(CC(O)O)OC                                                    -43                         8
CNC(=O)C(CC=O)OC + C = CNC=O + COC(C)CC=O                                                    41                          30
CNC(=O)C(CC=O)OC + ClCl = CNC(=O)C(CC=O)OCCl + Cl                                            -129                        -124
CNC(=O)C(CC=O)OC + C = CC=O + CNC(=O)C(C)OC                                                  11                          2
NCCC(=O)C(O)c1ccc(N)cc1 + O[N+](=O)[O-] = NCCC(=O)C(O)c1ccc(N)c([N+](=O)[O-])c1 + O          -127                        -119
NCCC(=O)C(O)c1ccc(N)cc1 + NO = NCCC(=NO)C(O)c1ccc(N)cc1 + O                                  -45                         -35
NCCC(=O)C(O)c1ccc(N)cc1 + C = CC(=O)C(O)c1ccc(N)cc1 + CCN                                    16                          4
NCCC(=O)C(O)c1ccc(N)cc1 + O[N+](=O)[O-] = NCCC(=O)C(O)c1ccc(N)cc1[N+](=O)[O-] + O            -117                        -108
CCc1nc(C#N)co1 + ClCl = N#Cc1coc(CCCl)n1 + Cl                                                -114                        -113
CCc1nc(C#N)co1 + O[N+](=O)[O-] = CCc1nc(C#N)c([N+](=O)[O-])o1 + O                            -78                         -73
CCc1nc(C#N)co1 + ClCl = CC(Cl)c1nc(C#N)co1 + Cl                                              -112                        -109
CCc1nc(C#N)co1 + ClCl = CCc1nc(C#N)c(Cl)o1 + Cl                                              -103                        -101
COOc1cccc(CCc2ccccc2)c1 + C = CCc1cccc(OOC)c1 + Cc1ccccc1                                    22                          4
COOc1cccc(CCc2ccccc2)c1 + ClCl = COOc1ccc(Cl)c(CCc2ccccc2)c1 + Cl                            -121                        -118
COOc1cccc(CCc2ccccc2)c1 + ClCl = COOc1cccc(C(Cl)Cc2ccccc2)c1 + Cl                            -121                        -119
COOc1cccc(CCc2ccccc2)c1 + O[N+](=O)[O-] = COOc1cc(CCc2ccccc2)cc([N+](=O)[O-])c1 + O          -125                        -119
O=S(=O)(CCO)NCc1ccccc1 + C = CCO + CS(=O)(=O)NCc1ccccc1                                      22                          9
O=S(=O)(CCO)NCc1ccccc1 + ClCl = O=S(=O)(CCO)NCc1cccc(Cl)c1 + Cl                              -117                        -114
O=S(=O)(CCO)NCc1ccccc1 = O=CCS(=O)(=O)NCc1ccccc1 + [H][H]                                    89                          51
O=S(=O)(CCO)NCc1ccccc1 + ClCl = O=S(=O)(CCO)NCc1ccc(Cl)cc1 + Cl                              -115                        -114
BrC1NCCO1 + ClCl = ClC1COC(Br)N1 + Cl                                                        -125                        -123
BrC1NCCO1 + ClCl = ClC1(Br)NCCO1 + Cl                                                        -107                        -104
BrC1NCCO1 + Cl = ClC1NCCO1 + Br                                                              9                           9
BrC1NCCO1 + N = NC1NCCO1 + Br                                                                11                          16
N#CC(O)(CCO)Cc1cccs1 + ClCl = N#CC(O)(CCO)Cc1ccc(Cl)s1 + Cl                                  -106                        -103
N#CC(O)(CCO)Cc1cccs1 + O[N+](=O)[O-] = N#CC(O)(CCO)Cc1ccc([N+](=O)[O-])s1 + O                -111                        -104
N#CC(O)(CCO)Cc1cccs1 = C=CC(O)(C#N)Cc1cccs1 + O                                              55                          6
N#CC(O)(CCO)Cc1cccs1 = N#CC(O)(CC=O)Cc1cccs1 + [H][H]                                        81                          44
O=P(O)(O)OC=CCO + O = O=P(O)(O)O + OC=CCO                                                    -2                          -9
O=P(O)(O)OC=CCO + C = CC=COP(=O)(O)O + CO                                                    32                          15
O=P(O)(O)OC=CCO + ClCl = O=P(O)(O)OC=CC(O)Cl + Cl                                            -125                        -128
O=P(O)(O)OC=CCO + O = O=P(O)(O)OCC(O)CO                                                      -68                         -16
N#CCC(N)Cc1ccccc1 + ClCl = N#CCC(N)Cc1ccccc1Cl + Cl                                          -126                        -122
N#CCC(N)Cc1ccccc1 + O[N+](=O)[O-] = N#CCC(N)Cc1ccc([N+](=O)[O-])cc1 + O                      -127                        -119
N#CCC(N)Cc1ccccc1 + ClCl = N#CCC(N)(Cl)Cc1ccccc1 + Cl                                        -143                        -138
N#CCC(N)Cc1ccccc1 + C = C#N + CCC(N)Cc1ccccc1                                                47                          45
COC(=O)C1CCC(C2CC2)C1 + [H][H] = CCCC1CCC(C(=O)OC)C1                                         -150                        -118
COC(=O)C1CCC(C2CC2)C1 + O = CO + O=C(O)C1CCC(C2CC2)C1                                        20                          15
COC(=O)C1CCC(C2CC2)C1 + [H][H] = COC(=O)C1CCC(C(C)C)C1                                       -156                        -121
COC(=O)C1CCC(C2CC2)C1 + C = CC1CCC(C2CC2)C1 + COC=O                                          41                          31